**Computed reaction enthalpies from bond strengths (isolated molecules, 298.15 K, bond dissociation enthalpies in kcal/mol, ±0.5 kcal/mol)**

FC(F)(F)CCCl + methane (C) -> CC(Cl)CC(F)(F)F + hydrogen ([H][H]); broken C-H in FC(F)(F)CCCl 98.1, C-H in methane (C) 104.7; formed C-C in CC(Cl)CC(F)(F)F 88.5, H-H in hydrogen ([H][H]) 104.1; ΔH 202.8 - 192.6 = 10.2 kcal/mol

[N-]=[N+]=CC=CCS + bromine (BrBr) -> [N-]=[N+]=CBr + SCC=CBr; broken C-C in [N-]=[N+]=CC=CCS 102.9, Br-Br in bromine (BrBr) 46.0; formed C-Br in [N-]=[N+]=CBr 60.0, C-Br in SCC=CBr 80.9; ΔH 148.9 - 140.9 = 8.0 kcal/mol